Reaction enthalpies from bond strengths, calculated (gas phase, 298.15 K, bond dissociation enthalpies in kJ/mol, ±1.9 kJ/mol):

C[SiH2]Cl + water (O) → C[SiH2]O + hydrogen chloride (Cl)
Broken: Si-Cl in C[SiH2]Cl 472.5, O-H in water (O) 496.4
Formed: Si-O in C[SiH2]O 532.5, Cl-H in hydrogen chloride (Cl) 431.1
ΔH = 968.9 - 963.6 = 5.3 kJ/mol

C=Cc1cccc(O)n1 + chloromethane (CCl) → propene (C=CC) + Oc1cccc(Cl)n1
Broken: C-C in C=Cc1cccc(O)n1 476.4, C-Cl in chloromethane (CCl) 349.7
Formed: C-C in propene (C=CC) 423.0, C-Cl in Oc1cccc(Cl)n1 392.0
ΔH = 826.1 - 815.0 = 11.1 kJ/mol